**Bond strengths of C=CCC1=CCCS1(=O)=O (computed, isolated molecules, 298.15 K, ±0.5 kcal/mol)**

bond: radicals formed, bond dissociation enthalpy (kcal/mol)
- C-H: C=C[CH]C1=CCCS1(=O)=O + [H], 82.0
- C-H: C=CCC1=C[CH]CS1(=O)=O + [H], 85.6
- C-C: [CH]=C + [CH2]C1=CCCS1(=O)=O, 88.6
- C-C: [CH2]C=C + O=S1(=O)[C]=CCC1, 95.0
- C-H: C=CCC1=CC[CH]S1(=O)=O + [H], 99.2
- C-H: C=[C]CC1=CCCS1(=O)=O + [H], 108.7
- C-H: [CH]=CCC1=CCCS1(=O)=O + [H], 111.6
- C-H: C=CCC1=[C]CCS1(=O)=O + [H], 112.2